Computed bond strengths (gas phase, 298.15 K, from a machine-learned potential, ±0.5 kcal/mol)

**CC(C)c1cc(-c2ccccc2)no1**

bond: radicals formed, bond dissociation enthalpy (kcal/mol)
- C-C: methyl radical ([CH3]) + C[CH]c1cc(-c2ccccc2)no1, 76.1
- C-H: C[C](C)c1cc(-c2ccccc2)no1 + hydrogen atom ([H]), 84.4
- C-H: [CH2]C(C)c1cc(-c2ccccc2)no1 + hydrogen atom ([H]), 102.1
- C-C: isopropyl radical (C[CH]C) + [c]1cc(-c2ccccc2)no1, 110.1
- C-H: CC(C)c1cc(-c2[c]cccc2)no1 + hydrogen atom ([H]), 112.1
- C-H: CC(C)c1cc(-c2c[c]ccc2)no1 + hydrogen atom ([H]), 112.7
- C-H: CC(C)c1cc(-c2cc[c]cc2)no1 + hydrogen atom ([H]), 112.9
- C-H: CC(C)c1[c]c(-c2ccccc2)no1 + hydrogen atom ([H]), 120.1
- C-C: CC(C)c1c[c]no1 + phenyl radical ([c]1ccccc1), 123.0

**c1cc2c3c(ncc2[nH]1)CCCC3**

- C-H: [CH]1CCCc2ncc3[nH]ccc3c21 + hydrogen atom ([H]), 85.0
- C-H: [CH]1CCCc2c1ncc1[nH]ccc21 + hydrogen atom ([H]), 87.2
- N-H: C1=Cc2c(cnc3c2CCCC3)[N]1 + hydrogen atom ([H]), 93.6
- C-H: [CH]1CCc2c(ncc3[nH]ccc23)C1 + hydrogen atom ([H]), 98.7
- C-H: [CH]1CCc2ncc3[nH]ccc3c2C1 + hydrogen atom ([H]), 98.8
- C-H: [c]1nc2c(c3cc[nH]c13)CCCC2 + hydrogen atom ([H]), 105.4
- C-H: [c]1cc2c3c(ncc2[nH]1)CCCC3 + hydrogen atom ([H]), 118.9
- C-H: [c]1c[nH]c2cnc3c(c12)CCCC3 + hydrogen atom ([H]), 119.8

**C[SiH2]C=O**

- C-Si: C[SiH2] + formyl radical ([CH]=O), 71.8
- C-H: C[SiH2][C]=O + hydrogen atom ([H]), 79.8
- C-Si: methyl radical ([CH3]) + O=C[SiH2], 87.7
- Si-H: C[SiH]C=O + hydrogen atom ([H]), 89.6
- C-H: [CH2][SiH2]C=O + hydrogen atom ([H]), 101.6

**CSCC(=O)N(C)CC1CC1**

- C-S: C[S] + [CH2]C(=O)N(C)CC1CC1, 70.4
- C-S: methyl radical ([CH3]) + CN(CC1CC1)C(=O)C[S], 75.4
- C-C: [CH2]SC + CN([C]=O)CC1CC1, 78.1
- C-N: C[N]C(=O)CSC + [CH2]C1CC1, 87.4
- C-H: CS[CH]C(=O)N(C)CC1CC1 + hydrogen atom ([H]), 88.4
- C-N: CSCC(=O)[N]CC1CC1 + methyl radical ([CH3]), 89.0
- C-N: CSC[C]=O + C[N]CC1CC1, 91.6
- C-C: [CH2]N(C)C(=O)CSC + [CH]1CC1, 92.2
- C-H: [CH2]N(CC1CC1)C(=O)CSC + hydrogen atom ([H]), 92.3
- C-H: CSCC(=O)N(C)[CH]C1CC1 + hydrogen atom ([H]), 93.0
- C-H: [CH2]SCC(=O)N(C)CC1CC1 + hydrogen atom ([H]), 94.4
- C-H: CSCC(=O)N(C)C[C]1CC1 + hydrogen atom ([H]), 106.4
- C-H: CSCC(=O)N(C)CC1[CH]C1 + hydrogen atom ([H]), 109.0